**Calculated conformers (gas phase, atoms numbered as in the SMILES, hydrogens last, from a machine-learned potential, ±0.4 kJ/mol)**

Cn1ccc(/N=C/[C@@H]2CC[C@@H](C(F)(F)F)NC2)n1:

conformer,shape,relative energy (kJ/mol)
1,C4-C5-N6-C7 159°; N6-C7-C8-C9 9°; C10-C11-C12-F13 -52°; C7 on C8 equatorial; C12 on C11 equatorial,0.0
2,C4-C5-N6-C7 -156°; N6-C7-C8-C9 121°; C10-C11-C12-F13 67°; C7 on C8 equatorial; C12 on C11 equatorial,0.3
3,C4-C5-N6-C7 155°; N6-C7-C8-C9 -111°; C10-C11-C12-F13 -178°,17.2
4,C4-C5-N6-C7 169°; N6-C7-C8-C9 8°; C10-C11-C12-F13 -67°,18.5
5,C4-C5-N6-C7 165°; N6-C7-C8-C9 -123°; C10-C11-C12-F13 175°,20.6

Cn1ccc(/N=C/[C@@H]2CC[C@H](C(F)(F)F)NC2)n1:

conformer,shape,relative energy (kJ/mol)
1,C4-C5-N6-C7 -156°; N6-C7-C8-C9 -123°; C10-C11-C12-F13 173°; C7 on C8 equatorial; C12 on C11 axial,0.0
2,C4-C5-N6-C7 -153°; N6-C7-C8-C9 7°; C10-C11-C12-F13 54°; C7 on C8 equatorial; C12 on C11 axial,1.0
3,C4-C5-N6-C7 156°; N6-C7-C8-C9 4°; C10-C11-C12-F13 173°; C7 on C8 equatorial; C12 on C11 axial,1.2
4,C4-C5-N6-C7 -154°; N6-C7-C8-C9 170°; C10-C11-C12-F13 173°; C7 on C8 equatorial; C12 on C11 axial,5.2

C[C@@H]1CC[C@@H](CN)C1=O:

conformer,shape,relative energy (kJ/mol)
1,C4-C5-C6-N7 66°; C5-C6-N7-H21 78°,0.0
2,C4-C5-C6-N7 -169°; C5-C6-N7-H21 -179°; hydrogen bond N7-H···O9 2.29 Å,1.5
3,C4-C5-C6-N7 64°; C5-C6-N7-H21 -58°,4.4
4,C4-C5-C6-N7 -66°; C5-C6-N7-H21 -174°,5.1
5,C4-C5-C6-N7 55°; C5-C6-N7-H21 153°,5.1

C[C@@H]1CC[C@H](CN)C1=O:

conformer,shape,relative energy (kJ/mol)
1,C4-C5-C6-N7 -64°; C5-C6-N7-H21 -79°,0.0
2,C4-C5-C6-N7 170°; C5-C6-N7-H21 -179°,2.4
3,C4-C5-C6-N7 179°; C5-C6-N7-H21 -64°,3.0
4,C4-C5-C6-N7 67°; C5-C6-N7-H21 70°,5.0
5,C4-C5-C6-N7 -63°; C5-C6-N7-H21 58°,5.1

COC(=O)[C@@H]1C(NC(=O)c2nonc2CCCO)[C@H]1C(=O)OC:

conformer,shape,relative energy (kJ/mol)
1,C1-O2-C3-O4 0°; O2-C3-C5-C6 -148°; C5-C6-N7-C8 164°; C6-N7-C8-O9 -1°; N7-C8-C10-N11 -6°; hydrogen bond N7-H···O4 2.09 Å,0.0
2,C1-O2-C3-O4 -1°; O2-C3-C5-C6 -141°; C5-C6-N7-C8 -127°; C6-N7-C8-O9 1°; N7-C8-C10-N11 0°; hydrogen bond N7-H···O21 2.08 Å,1.0
3,C1-O2-C3-O4 0°; O2-C3-C5-C6 -149°; C5-C6-N7-C8 161°; C6-N7-C8-O9 -1°; N7-C8-C10-N11 -5°; hydrogen bond N7-H···O4 2.09 Å,2.3
4,C1-O2-C3-O4 0°; O2-C3-C5-C6 -147°; C5-C6-N7-C8 155°; C6-N7-C8-O9 1°; N7-C8-C10-N11 -1°; hydrogen bond N7-H···O4 2.10 Å,2.7
5,C1-O2-C3-O4 0°; O2-C3-C5-C6 -147°; C5-C6-N7-C8 153°; C6-N7-C8-O9 0°; N7-C8-C10-N11 -4°; hydrogen bond N7-H···O4 2.10 Å,4.1